Bond strengths (computed, isolated molecules, 298.15 K, some bonds left out, ±0.03 eV)

**CSc1nc(C)ncc1C(=O)O**

| bond | radicals formed | bond dissociation enthalpy (eV) |
| --- | --- | --- |
| O-H | CSc1nc(C)ncc1C([O])=O + hydrogen atom, [H] | 4.768 |
| C-O | CSc1nc(C)ncc1[C]=O + hydroxyl radical, [OH] | 4.711 |
| C-H | CSc1nc(C)n[c]c1C(=O)O + hydrogen atom, [H] | 4.661 |
| C-C | CSc1[c]cnc(C)n1 + O=[C]O | 4.640 |
| C-C | CSc1n[c]ncc1C(=O)O + methyl radical, [CH3] | 4.466 |
| C-H | [CH2]Sc1nc(C)ncc1C(=O)O + hydrogen atom, [H] | 4.144 |
| C-H | [CH2]c1ncc(C(=O)O)c(SC)n1 + hydrogen atom, [H] | 4.016 |
| C-S | C[S] + Cc1n[c]c(C(=O)O)cn1 | 3.718 |
| C-S | methyl radical, [CH3] + Cc1ncc(C(=O)O)c([S])n1 | 3.226 |

**CSc1nc(N=Cc2cccnc2N)nc(C)c1[N+](=O)[O-]**

| bond | radicals formed | bond dissociation enthalpy (eV) |
| --- | --- | --- |
| C-C | [CH]=Nc1nc(C)c([N+](=O)[O-])c(SC)n1 + Nc1[c]cccn1 | 5.009 |
| C-H | CSc1nc(N=Cc2c[c]cnc2N)nc(C)c1[N+](=O)[O-] + hydrogen atom, [H] | 4.991 |
| C-H | CSc1nc(N=Cc2[c]ccnc2N)nc(C)c1[N+](=O)[O-] + hydrogen atom, [H] | 4.885 |
| C-N | CSc1nc(N=Cc2[c]nccc2)nc(C)c1[N+](=O)[O-] + amino radical, [NH2] | 4.808 |
| C-H | CSc1nc(N=Cc2cc[c]nc2N)nc(C)c1[N+](=O)[O-] + hydrogen atom, [H] | 4.634 |
| C-H | CSc1nc(N=[C]c2cccnc2N)nc(C)c1[N+](=O)[O-] + hydrogen atom, [H] | 4.399 |
| N-H | CSc1nc(N=Cc2cccnc2[NH])nc(C)c1[N+](=O)[O-] + hydrogen atom, [H] | 4.348 |
| C-C | CSc1nc(N=Cc2cccnc2N)n[c]c1[N+](=O)[O-] + methyl radical, [CH3] | 4.347 |
| C-N | CSc1n[c]nc(C)c1[N+](=O)[O-] + [N]=Cc1cccnc1N | 4.163 |
| C-H | [CH2]Sc1nc(N=Cc2cccnc2N)nc(C)c1[N+](=O)[O-] + hydrogen atom, [H] | 4.160 |
| C-H | [CH2]c1nc(N=Cc2cccnc2N)nc(SC)c1[N+](=O)[O-] + hydrogen atom, [H] | 4.058 |
| C-S | C[S] + Cc1nc(N=Cc2cccnc2N)n[c]c1[N+](=O)[O-] | 3.715 |
| C-S | methyl radical, [CH3] + Cc1nc(N=Cc2cccnc2N)nc([S])c1[N+](=O)[O-] | 3.189 |